Bond lengths and angles, computed (gas phase, atoms numbered as in the SMILES, hydrogens last):

**C#CC/C=N\CC(N)=O**

| bond | length (Å) |
| --- | --- |
| C1#C2 | 1.204 |
| C2-C3 | 1.458 |
| C3-C4 | 1.513 |
| C4=N5 | 1.269 |
| N5-C6 | 1.453 |
| C6-C7 | 1.520 |
| C7-N8 | 1.348 |
| C7=O9 | 1.217 |
| C1-H10 | 1.062 |
| C3-H11 | 1.093 |
| C3-H12 | 1.093 |
| C4-H13 | 1.086 |
| C6-H14 | 1.093 |
| C6-H15 | 1.093 |
| N8-H16 | 1.002 |
| N8-H17 | 1.004 |

| angle | value (degrees) |
| --- | --- |
| C1-C2-C3 | 178.0 |
| C2-C3-C4 | 112.4 |
| C3-C4-N5 | 125.5 |
| C4-N5-C6 | 118.2 |
| N5-C6-C7 | 112.9 |
| C6-C7-N8 | 115.1 |
| C6-C7-O9 | 120.4 |
| N8-C7-O9 | 124.5 |

**C=C[C@@H](N/C=C/COC)c1ccncc1**

| bond | length (Å) |
| --- | --- |
| C1=C2 | 1.331 |
| C2-C3 | 1.502 |
| C3-N4 | 1.451 |
| N4-C5 | 1.389 |
| C5=C6 | 1.339 |
| C6-C7 | 1.494 |
| C7-O8 | 1.419 |
| O8-C9 | 1.409 |
| C3-C10 | 1.518 |
| C10:C11 | 1.390 |
| C11:C12 | 1.389 |
| C12:N13 | 1.336 |
| N13:C14 | 1.335 |
| C14:C15 | 1.390 |
| C15:C10 | 1.389 |
| C1-H16 | 1.082 |
| C1-H17 | 1.080 |
| C2-H18 | 1.085 |
| C3-H19 | 1.098 |
| N4-H20 | 1.006 |
| C5-H21 | 1.084 |
| C6-H22 | 1.083 |
| C7-H23 | 1.089 |
| C7-H24 | 1.098 |
| C9-H25 | 1.086 |
| C9-H26 | 1.093 |
| C9-H27 | 1.096 |
| C11-H28 | 1.082 |
| C12-H29 | 1.082 |
| C14-H30 | 1.083 |
| C15-H31 | 1.081 |

| angle | value (degrees) |
| --- | --- |
| C1-C2-C3 | 123.6 |
| C2-C3-N4 | 108.9 |
| C2-C3-C10 | 109.4 |
| N4-C3-C10 | 111.4 |
| C3-N4-C5 | 119.1 |
| N4-C5-C6 | 127.0 |
| C5-C6-C7 | 121.8 |
| C6-C7-O8 | 113.4 |
| C7-O8-C9 | 112.6 |
| C3-C10-C11 | 120.1 |
| C3-C10-C15 | 122.2 |
| C11-C10-C15 | 117.7 |
| C10-C11-C12 | 119.1 |
| C11-C12-N13 | 123.8 |

**CP(C)[C@@H]1CC[C@H](COB(O)c2nnon2)C[C@H](C#N)C1**

| bond | length (Å) |
| --- | --- |
| C1-P2 | 1.838 |
| P2-C3 | 1.837 |
| P2-C4 | 1.858 |
| C4-C5 | 1.535 |
| C5-C6 | 1.530 |
| C6-C7 | 1.530 |
| C7-C8 | 1.522 |
| C8-O9 | 1.431 |
| O9-B10 | 1.340 |
| B10-O11 | 1.357 |
| B10-C12 | 1.574 |
| C12:N13 | 1.391 |
| N13:N14 | 1.252 |
| N14:O15 | 1.394 |
| O15:N16 | 1.352 |
| C7-C17 | 1.527 |
| C17-C18 | 1.537 |
| C18-C19 | 1.468 |
| C19#N20 | 1.157 |
| C18-C21 | 1.542 |
| C21-C4 | 1.532 |
| N16:C12 | 1.302 |
| C1-H22 | 1.089 |
| C1-H23 | 1.092 |
| C1-H24 | 1.090 |
| C3-H25 | 1.092 |
| C3-H26 | 1.090 |
| C3-H27 | 1.088 |
| C4-H28 | 1.096 |
| C5-H29 | 1.094 |
| C5-H30 | 1.091 |
| C6-H31 | 1.093 |
| C6-H32 | 1.092 |
| C7-H33 | 1.097 |
| C8-H34 | 1.089 |
| C8-H35 | 1.090 |
| O11-H36 | 0.960 |
| C17-H37 | 1.092 |
| C17-H38 | 1.092 |
| C18-H39 | 1.094 |
| C21-H40 | 1.094 |
| C21-H41 | 1.089 |

| angle | value (degrees) |
| --- | --- |
| C1-P2-C3 | 98.2 |
| C1-P2-C4 | 99.6 |
| C3-P2-C4 | 100.1 |
| P2-C4-C5 | 109.5 |
| P2-C4-C21 | 108.9 |
| C5-C4-C21 | 114.1 |
| C4-C5-C6 | 114.9 |
| C5-C6-C7 | 113.4 |
| C6-C7-C8 | 110.6 |
| C6-C7-C17 | 115.3 |
| C8-C7-C17 | 109.2 |
| C7-C8-O9 | 109.9 |
| C8-O9-B10 | 121.7 |
| O9-B10-O11 | 123.1 |